Tautomeric equilibria (computed, gas phase, 298.15 K, from a machine-learned potential, ±0.5 kcal/mol):

tautomer A: tautomer B; ΔH (A to B) (kcal/mol); ΔG (A to B) (kcal/mol)
COC(=O)CC=CC=C(O)OC: COC(=O)CC=CCC(=O)OC; -19.8; -20.0
COC(O)=CC=CC=C(O)OC: COC(=O)CC=CCC(=O)OC; -42.8; -42.8